Torsional profiles of NC(=O)CF, computed (isolated molecules, the rest relaxed at each angle, atoms numbered as in the SMILES, hydrogens last, from a machine-learned potential, ±0.1 kcal/mol)

N1-C2-C4-F5 angle (degrees): torsional energy (kcal/mol)
0: 0.0
30: 1.0
60: 3.6
90: 5.6
120: 6.0
150: 5.5
180: 5.3
210: 5.5
240: 6.0
270: 5.6
300: 3.6
330: 1.0